Computed forces (±0.2 kcal/mol/Å), one bond to hydrogen stretched or pressed. Atoms in the order of the SMILES, hydrogens last

molecule	bond	relaxed length (Å)	length (Å)	force on H, away from its neighbour (kcal/mol/Å)	energy above the relaxed shape (kcal/mol)
CC(=O)COC(=N)Cc1ccco1	C12–H24	1.075	1.183	-68.3	4.1
CC(C)[C@@H]1C[C@H]1/C=C\c1ccccc1	C10–H28	1.083	1.407	-108.7	23.8
C=C[C@@H](CC)S/C=C\Br	C1–H11	1.082	1.299	-95.6	12.7